**Computed vibrations of Cc1cc(C(F)(F)C(N)=O)c(C)nc1F, C9H9F3N2O (gas phase, harmonic)**

Harmonic vibrations (cm^-1): 22, 53, 67, 100, 105, 128, 170, 199, 255, 264, 273, 288, 296, 322, 337, 382, 413, 454, 477, 493, 576, 598, 601, 617, 663, 684, 737, 770, 790, 814, 938, 977, 1024, 1047, 1061, 1071, 1100, 1111, 1132, 1178, 1242, 1280, 1295, 1349, 1404, 1418, 1423, 1456, 1481, 1490, 1493, 1501, 1515, 1622, 1626, 1669, 1795, 3050, 3054, 3119, 3122, 3140, 3160, 3212, 3611, 3751
Zero-point energy: 460 kJ/mol
Entropy at 298.15 K (vibrations below 60 cm^-1 counted as 60): 504.1 J/(mol K)
Rotational constants (GHz): 1.130, 0.398, 0.349